Bond dissociation enthalpy by substituent (calculated, isolated molecules, 298.15 K, ±2 kJ/mol)

substituent: molecule, product, bond dissociation enthalpy (kJ/mol)
4-chlorophenyl: CS(=O)c1ccc(-c2ccc(Cl)cc2)[nH]1, CS(=O)c1c[c]c(-c2ccc(Cl)cc2)[nH]1 + [H], 497.3
bromo: CS(=O)c1ccc(Br)[nH]1, CS(=O)c1c[c]c(Br)[nH]1 + [H], 503.8
mercapto: CS(=O)c1ccc(S)[nH]1, CS(=O)c1c[c]c(S)[nH]1 + [H], 501.1
4-methylphenyl: Cc1ccc(-c2ccc(S(C)=O)[nH]2)cc1, Cc1ccc(-c2[c]cc(S(C)=O)[nH]2)cc1 + [H], 497.4
H: CS(=O)c1ccc[nH]1, CS(=O)c1c[c]c[nH]1 + [H], 499.0
methylthio: CSc1ccc(S(C)=O)[nH]1, CSc1[c]cc(S(C)=O)[nH]1 + [H], 500.4
nitro: CS(=O)c1ccc([N+](=O)[O-])[nH]1, CS(=O)c1c[c]c([N+](=O)[O-])[nH]1 + [H], 507.5

2-hydroxyethyl: COC(=O)CC(=N)OCCCO, COC(=O)CC(=N)O[CH]CCO + [H], 412.6
ethynyl: C#CCOC(=N)CC(=O)OC, C#C[CH]OC(=N)CC(=O)OC + [H], 365.5
chloro: COC(=O)CC(=N)OCCl, COC(=O)CC(=N)O[CH]Cl + [H], 406.6
H: COC(=N)CC(=O)OC, [CH2]OC(=N)CC(=O)OC + [H], 414.9
cyclobutyl: COC(=O)CC(=N)OCC1CCC1, COC(=O)CC(=N)O[CH]C1CCC1 + [H], 404.0
chloromethyl: COC(=O)CC(=N)OCCCl, COC(=O)CC(=N)O[CH]CCl + [H], 401.0